## Calculated reaction thermochemistry (gas phase, 298.15 K, ±0.8 kcal/mol)

reaction: type, ΔH (kcal/mol), Gibbs energy of reaction (kcal/mol)
- COC(=O)CC=Cc1cccc(N)c1 + O (water) -> COC(=O)CC(O)Cc1cccc(N)c1: addition of water to the C=C bond, -11.7, 0.2